Calculated enthalpies of isomers (isolated molecules, 298.15 K)

C6H10F2 (±0.8 kJ/mol)

isomer,relative enthalpy (kJ/mol)
FC[C@@H]1CC[C@@H](F)C1,1
FC[C@@H]1CC[C@H](F)C1,0

C9H9NO3 (±1 kJ/mol)

isomer,relative enthalpy (kJ/mol)
CC#C[C@@H]1C(=O)NC(=O)[C@H]1C(C)=O,0
CC#C[C@@H]1C(=O)NC(=O)[C@@H]1C(C)=O,13

C7H12O2 (±0.8 kJ/mol)

isomer,relative enthalpy (kJ/mol)
COC[C@@H]1CC[C@@H]1C=O,0
COC[C@@H]1CC[C@H]1C=O,0

C15H26FN3O4S (±4 kJ/mol)

isomer,relative enthalpy (kJ/mol)
CO[C@@H]1CCC[C@@H](NC(=O)N[C@@H]2SCOC[C@@H]2F)CC[C@H]1/C=N/O,73
COC[C@@]1(C(C)(C)C)CCC[C@H]([C@@H](O)O[C@H](F)Oc2nnsn2)C1,0